## Reaction energies (calculated, isolated molecules, 298.15 K, ±2 kJ/mol)

reaction,type,heat of reaction (kJ/mol)
COC(=O)C1=NNCC1 + hydrogen ([H][H]) → COC(=O)C1CCNN1,hydrogenation of the C=N bond,-57
COC(=O)C1=NNCC1 + water (O) → methanol (CO) + O=C(O)C1=NNCC1,hydrolysis of the C(=O)-O bond,15